Calculated bond strengths of C[Si](C)(C)CN=CC1CC1 (isolated molecules, 298.15 K, machine-learned potential, ±0.5 kcal/mol)

bond: radicals formed; bond dissociation enthalpy (kcal/mol)
C-H: C[Si](C)(C)CN=CC1[CH]C1 + hydrogen atom, [H]; 108.8
C-H: [CH2][Si](C)(C)CN=CC1CC1 + hydrogen atom, [H]; 101.4
C-C: [CH]=NC[Si](C)(C)C + [CH]1CC1; 100.6
C-H: C[Si](C)(C)CN=C[C]1CC1 + hydrogen atom, [H]; 99.0
C-H: C[Si](C)(C)CN=[C]C1CC1 + hydrogen atom, [H]; 97.0
C-Si: methyl radical, [CH3] + C[Si](C)CN=CC1CC1; 93.6
C-H: C[Si](C)(C)[CH]N=CC1CC1 + hydrogen atom, [H]; 86.6
C-Si: C[Si](C)C + [CH2]N=CC1CC1; 77.6
C-N: [CH2][Si](C)(C)C + [N]=CC1CC1; 73.0